Bonds broken and formed, computed (gas phase, 298.15 K, bond dissociation enthalpies in kcal/mol, from a machine-learned potential, ±0.5 kcal/mol)

COC(=O)CCCCS + hydrogen, [H][H] -> hydrogen sulfide, S + CCCCC(=O)OC
Broken: S-C in COC(=O)CCCCS 74.6, H-H in hydrogen, [H][H] 104.1
Formed: S-H in hydrogen sulfide, S 90.9, C-H in CCCCC(=O)OC 101.4
ΔH = 178.7 - 192.3 = -13.6 kcal/mol